# Calculated torsional profiles of C[P@@H]c1ccc(C)cc1 (isolated molecules, the rest relaxed at each angle, atoms numbered as in the SMILES, hydrogens last, ±0.004 eV)

| C1-P2-C3-C4 angle (degrees) | energy (eV) |
| --- | --- |
| -120 | 0.003 |
| -60 | 0.027 |
| 0 | 0.033 |
| 60 | 0.002 |
| 120 | 0.024 |
| 180 | 0.032 |